**Calculated reaction energies (gas phase, 298.15 K, ±2 kJ/mol)**

| reaction | ΔH (kJ/mol) | ΔG (kJ/mol) |
| --- | --- | --- |
| CSC1COCO1 + hydrogen peroxide (OO) ⇌ CS(=O)C1COCO1 + water (O) | -211 | -205 |
| CSC1COCO1 + chlorine (ClCl) ⇌ ClCSC1COCO1 + hydrogen chloride (Cl) | -114 | -111 |
| ClC1COCO1 ⇌ C1=COCO1 + hydrogen chloride (Cl) | 71 | 28 |
| ClC1COCO1 + chlorine (ClCl) ⇌ ClC1COC(Cl)O1 + hydrogen chloride (Cl) | -141 | -138 |
| ClCC1COCO1 ⇌ C=C1COCO1 + hydrogen chloride (Cl) | 48 | 4 |
| ClCC1COCO1 + chlorine (ClCl) ⇌ ClCC1COC(Cl)O1 + hydrogen chloride (Cl) | -149 | -146 |
| Clc1ccc(C2COCO2)cc1 + chlorine (ClCl) ⇌ Clc1ccc(C2COCO2)c(Cl)c1 + hydrogen chloride (Cl) | -123 | -119 |
| Clc1ccc(C2COCO2)cc1 + nitric acid (O[N+](=O)[O-]) ⇌ O=[N+]([O-])c1cc(C2COCO2)ccc1Cl + water (O) | -97 | -91 |
| FC(F)C1COCO1 + chlorine (ClCl) ⇌ FC(F)C1COC(Cl)O1 + hydrogen chloride (Cl) | -148 | -146 |
| FC(F)C1COCO1 + chlorine (ClCl) ⇌ FC(F)(Cl)C1COCO1 + hydrogen chloride (Cl) | -122 | -119 |
| FC1COCO1 + chlorine (ClCl) ⇌ FC1OCOC1Cl + hydrogen chloride (Cl) | -133 | -130 |
| FC1COCO1 + chlorine (ClCl) ⇌ FC1(Cl)COCO1 + hydrogen chloride (Cl) | -122 | -119 |
| FCC1COCO1 + methane (C) ⇌ CC1COCO1 + fluoromethane (CF) | 20 | 14 |
| FCC1COCO1 + chlorine (ClCl) ⇌ FCC1COC(Cl)O1 + hydrogen chloride (Cl) | -149 | -146 |
| Fc1ccc(C2COCO2)cc1 + nitric acid (O[N+](=O)[O-]) ⇌ O=[N+]([O-])c1cc(C2COCO2)ccc1F + water (O) | -97 | -90 |
| Fc1ccc(C2COCO2)cc1 + chlorine (ClCl) ⇌ Fc1ccc(C2(Cl)COCO2)cc1 + hydrogen chloride (Cl) | -137 | -133 |